# Computed heats of reaction (isolated molecules, 298.15 K, ±1.3 to 4 kJ/mol)

reaction	reaction enthalpy (kJ/mol)	ΔG (kJ/mol)
CC(=O)CN=CC=CC=O + water (O) = CC(=O)CN=CCC(O)C=O	-30.0	18.5
CN(C)c1ccnc(-c2ccccc2)n1 + nitric acid (O[N+](=O)[O-]) = CN(C)c1ccnc(-c2cccc([N+](=O)[O-])c2)n1 + water (O)	-132.2	-126.0
aminoacetylene (C#CN) + hydrogen ([H][H]) = C=CN	-192.4	-155.4
C=CC(C)CCl + bromine (BrBr) = CC(CCl)C(Br)CBr	-125.3	-75.5
C=Cc1cc(C(C)=O)cc(OC)n1 + nitric acid (O[N+](=O)[O-]) = C=Cc1cc(C(C)=O)c([N+](=O)[O-])c(OC)n1 + water (O)	-84.8	-78.8
NCc1cccc(C=CCCl)c1 + chlorine (ClCl) = NC(Cl)c1cccc(C=CCCl)c1 + hydrogen chloride (Cl)	-142.4	-137.4
C=CC(=O)COC + hydrogen bromide (Br) = COCC(=O)CCBr	-69.9	-24.4
C#CN1CCC(C2CC2)CC1 + hydrogen ([H][H]) = C#CN1CCC(C(C)C)CC1	-149.9	-116.5